# Bond lengths and angles of FC/C=C/C=C/C=C/[SiH3], computed (gas phase, atoms numbered as in the SMILES, hydrogens last)

bond: length (Å)
F1-C2: 1.382
C2-C3: 1.489
C3=C4: 1.339
C4-C5: 1.447
C5=C6: 1.347
C6-C7: 1.448
C7=C8: 1.348
C8-Si9: 1.850

angle: value (degrees)
F1-C2-C3: 111.3
C2-C3-C4: 124.4
C3-C4-C5: 123.2
C4-C5-C6: 123.6
C5-C6-C7: 123.2
C6-C7-C8: 124.4
C7-C8-Si9: 122.8